Relaxed molecules, computed positions (Å). Atoms in the order of the SMILES, hydrogens last

# COC[C@H]1CC[C@H]1c1ccc(Cl)cc1

Aromatic bonds: C8:C9, C8:C14, C9:C10, C10:C11, C11:C13, C13:C14

Angles: C1–O2–C3 112°, O2–C3–C4 108°, C3–C4–C5 118°, C3–C4–C7 119°, C5–C4–C7 89°, C4–C5–C6 88°, C5–C6–C7 89°, C4–C7–C6 87°, C4–C7–C8 114°, C6–C7–C8 117°, C7–C8–C9 119°, C7–C8–C14 123°, C9–C8–C14 118°, C8–C9–C10 122°, C9–C10–C11 119°, C10–C11–Cl12 120°, C10–C11–C13 121°, Cl12–C11–C13 120°, C11–C13–C14 119°, C8–C14–C13 121°

atom x y z
C1 -1.66 -1.41 -2.44
O2 -0.45 -0.72 -2.24
C3 -0.66 0.53 -1.62
C4 0.68 1.13 -1.29
C5 0.71 2.47 -0.54
C6 1.94 1.95 0.24
C7 1.53 0.50 -0.14
C8 0.72 -0.26 0.87
C9 0.50 -1.62 0.67
C10 -0.29 -2.36 1.53
C11 -0.89 -1.73 2.61
Cl12 -1.89 -2.65 3.69
C13 -0.70 -0.38 2.84
C14 0.11 0.35 1.97
H15 -1.43 -2.35 -2.92
H16 -2.34 -0.84 -3.09
H17 -2.17 -1.60 -1.49
H18 -1.22 1.19 -2.30
H19 -1.26 0.40 -0.71
H20 1.28 1.18 -2.20
H21 -0.16 2.58 0.11
H22 0.83 3.38 -1.13
H23 2.02 2.19 1.30
H24 2.86 2.23 -0.26
H25 2.35 -0.13 -0.49
H26 0.96 -2.11 -0.18
H27 -0.45 -3.42 1.37
H28 -1.16 0.10 3.69
H29 0.25 1.40 2.16

# CC(=O)NC1=C[C@H](c2ccncc2)C1

Double bonds: C2=O3, C5=C6
Aromatic bonds: C8:C9, C8:C13, C9:C10, C10:N11, N11:C12, C12:C13

Angles: C1–C2–O3 123°, C1–C2–N4 115°, O3–C2–N4 122°, C2–N4–C5 123°, N4–C5–C6 136°, N4–C5–C14 128°, C6–C5–C14 96°, C5–C6–C7 93°, C6–C7–C8 118°, C6–C7–C14 86°, C8–C7–C14 115°, C7–C8–C9 121°, C7–C8–C13 122°, C9–C8–C13 117°, C8–C9–C10 119°, C9–C10–N11 124°, C10–N11–C12 116°, N11–C12–C13 124°, C8–C13–C12 119°, C5–C14–C7 85°

C7 [C@H]: H20, C8, C14 anticlockwise seen from C6

atom x y z
C1 -1.83 -0.77 -4.32
C2 -1.70 -0.16 -2.94
O3 -1.99 0.99 -2.70
N4 -1.20 -1.00 -1.97
C5 -0.96 -0.60 -0.67
C6 -1.11 0.53 0.03
C7 -0.56 -0.09 1.30
C8 0.71 0.47 1.87
C9 1.68 1.03 1.04
C10 2.86 1.50 1.61
N11 3.13 1.47 2.92
C12 2.19 0.93 3.70
C13 0.98 0.43 3.23
C14 -0.38 -1.41 0.46
H15 -2.74 -0.40 -4.78
H16 -1.84 -1.86 -4.30
H17 -0.99 -0.43 -4.93
H18 -0.97 -1.94 -2.23
H19 -1.48 1.51 -0.20
H20 -1.30 -0.22 2.10
H21 1.53 1.11 -0.02
H22 3.63 1.94 0.98
H23 2.41 0.91 4.76
H24 0.26 0.02 3.92
H25 -0.99 -2.25 0.80
H26 0.66 -1.72 0.34

# Nc1ccc(COC(=O)/C=C\C(F)F)cc1

Double bonds: C8=O9, C10=C11
Aromatic bonds: C2:C3, C2:C16, C3:C4, C4:C5, C5:C15, C15:C16

Angles: N1–C2–C3 120°, N1–C2–C16 121°, C3–C2–C16 119°, C2–C3–C4 120°, C3–C4–C5 121°, C4–C5–C6 120°, C4–C5–C15 119°, C6–C5–C15 121°, C5–C6–O7 112°, C6–O7–C8 116°, O7–C8–O9 124°, O7–C8–C10 110°, O9–C8–C10 126°, C8–C10–C11 125°, C10–C11–C12 127°, C11–C12–F13 108°, C11–C12–F14 108°, F13–C12–F14 107°, C5–C15–C16 121°, C2–C16–C15 121°

C10=C11 Z: C8 and C12 on the same side

atom x y z
N1 0.19 3.70 2.87
C2 0.09 2.93 1.71
C3 1.11 2.98 0.75
C4 0.98 2.26 -0.43
C5 -0.15 1.48 -0.68
C6 -0.26 0.70 -1.95
O7 0.53 -0.52 -1.90
C8 -0.05 -1.56 -1.30
O9 -1.18 -1.55 -0.86
C10 0.89 -2.71 -1.27
C11 0.64 -3.90 -0.72
C12 -0.61 -4.32 -0.01
F13 -0.26 -4.76 1.23
F14 -1.14 -5.39 -0.67
C15 -1.16 1.44 0.28
C16 -1.04 2.16 1.46
H17 1.13 3.92 3.16
H18 -0.36 3.37 3.64
H19 1.99 3.58 0.93
H20 1.77 2.31 -1.16
H21 0.17 1.24 -2.79
H22 -1.29 0.43 -2.17
H23 1.84 -2.53 -1.75
H24 1.40 -4.67 -0.76
H25 -1.37 -3.55 0.08
H26 -2.03 0.83 0.11
H27 -1.84 2.13 2.19

# O/C=N\CO

Double bond: C2=N3

Angles: O1–C2–N3 129°, C2–N3–C4 120°, N3–C4–O5 116°

C2=N3 Z: O1 and C4 on the same side

atom x y z
O1 -1.14 -0.98 -1.01
C2 -0.97 0.35 -0.98
N3 -0.24 1.05 -0.21
C4 0.49 0.43 0.86
O5 0.98 -0.90 0.60
H6 -0.49 -1.36 -0.39
H7 -1.56 0.84 -1.74
H8 -0.15 0.33 1.73
H9 1.33 1.07 1.11
H10 1.74 -0.83 0.02

# O/N=C/CB(O)O

Double bond: N2=C3

Angles: O1–N2–C3 111°, N2–C3–C4 121°, C3–C4–B5 119°, C4–B5–O6 116°, C4–B5–O7 124°, O6–B5–O7 120°

N2=C3 E: O1 and C4 on opposite sides

atom x y z
O1 -2.29 0.10 1.83
N2 -1.11 0.21 1.09
C3 -1.12 -0.58 0.09
C4 0.03 -0.65 -0.85
B5 1.29 0.29 -0.59
O6 2.31 0.19 -1.48
O7 1.39 1.16 0.45
H8 -2.16 0.74 2.54
H9 -1.99 -1.21 -0.07
H10 0.38 -1.69 -0.90
H11 -0.34 -0.45 -1.86
H12 3.03 0.79 -1.26
H13 0.59 1.12 0.99

# CC[C@H](C)C(=O)OC

Double bond: C5=O6

Angles: C1–C2–C3 113°, C2–C3–C4 112°, C2–C3–C5 110°, C4–C3–C5 108°, C3–C5–O6 125°, C3–C5–O7 111°, O6–C5–O7 123°, C5–O7–C8 114°

C3 [C@H]: H14, C4, C5 anticlockwise seen from C2

atom x y z
C1 -1.56 -1.10 -1.49
C2 -1.59 0.21 -0.71
C3 -0.63 0.21 0.48
C4 -0.76 1.49 1.31
C5 0.80 0.11 0.00
O6 1.24 0.65 -0.98
O7 1.55 -0.62 0.84
C8 2.94 -0.70 0.47
H9 -0.58 -1.28 -1.91
H10 -1.82 -1.94 -0.84
H11 -2.27 -1.08 -2.31
H12 -1.33 1.04 -1.36
H13 -2.60 0.40 -0.33
H14 -0.82 -0.65 1.12
H15 -1.78 1.58 1.70
H16 -0.07 1.49 2.15
H17 -0.55 2.36 0.69
H18 3.04 -1.14 -0.51
H19 3.38 0.30 0.46
H20 3.41 -1.31 1.23

# CC(=O)O[C@H]1COC(=O)[C@@H]1c1ccco1

Double bonds: C2=O3, C8=O9
Aromatic bonds: C11:C12, C11:O15, C12:C13, C13:C14, C14:O15

Angles: C1–C2–O3 126°, C1–C2–O4 111°, O3–C2–O4 122°, C2–O4–C5 115°, O4–C5–C6 111°, O4–C5–C10 106°, C6–C5–C10 102°, C5–C6–O7 106°, C6–O7–C8 110°, O7–C8–O9 123°, O7–C8–C10 110°, O9–C8–C10 127°, C5–C10–C8 103°, C5–C10–C11 112°, C8–C10–C11 109°, C10–C11–C12 133°, C10–C11–O15 116°, C12–C11–O15 110°, C11–C12–C13 106°, C12–C13–C14 106°, C13–C14–O15 110°, C11–O15–C14 107°

atom x y z
C1 1.26 -3.60 1.78
C2 0.99 -2.71 0.61
O3 1.21 -2.97 -0.55
O4 0.43 -1.54 1.00
C5 0.14 -0.62 -0.06
C6 -1.14 -1.02 -0.79
O7 -2.22 -0.51 0.01
C8 -1.77 0.48 0.82
O9 -2.49 1.09 1.56
C10 -0.28 0.68 0.61
C11 -0.07 1.86 -0.28
C12 -0.89 2.84 -0.74
C13 -0.07 3.69 -1.55
C14 1.18 3.16 -1.52
O15 1.20 2.04 -0.75
H16 1.89 -3.07 2.50
H17 0.32 -3.83 2.28
H18 1.74 -4.51 1.45
H19 0.99 -0.54 -0.72
H20 -1.26 -2.10 -0.87
H21 -1.18 -0.57 -1.78
H22 0.22 0.81 1.56
H23 -1.93 2.94 -0.51
H24 -0.37 4.57 -2.08
H25 2.11 3.44 -1.97

# COC[C@H](C#N)C[C@H]1CO1

Triple bond: C5#N6

Angles: C1–O2–C3 112°, O2–C3–C4 107°, C3–C4–C5 110°, C3–C4–C7 112°, C5–C4–C7 111°, C4–C5–N6 178°, C4–C7–C8 113°, C7–C8–C9 121°, C7–C8–O10 116°, C9–C8–O10 59°, C8–C9–O10 60°, C8–O10–C9 62°

C4 [C@H]: H16, C5, C7 anticlockwise seen from C3

atom x y z
C1 -2.71 0.85 -0.41
O2 -1.75 -0.15 -0.68
C3 -1.15 -0.62 0.50
C4 0.06 -1.46 0.09
C5 0.64 -2.09 1.27
N6 1.12 -2.56 2.21
C7 1.11 -0.63 -0.67
C8 1.72 0.45 0.17
C9 2.16 1.71 -0.43
O10 0.95 1.65 0.32
H11 -3.13 1.15 -1.37
H12 -2.24 1.71 0.07
H13 -3.51 0.47 0.23
H14 -0.83 0.22 1.13
H15 -1.85 -1.23 1.08
H16 -0.30 -2.25 -0.57
H17 1.90 -1.29 -1.02
H18 0.62 -0.18 -1.53
H19 2.20 0.13 1.09
H20 2.96 2.27 0.03
H21 2.03 1.85 -1.50